# Binding of pairs of molecules (computed, gas phase, best geometry found, against the relaxed molecules far apart, ±0.4 kJ/mol)

pair: interaction energy (kJ/mol), closest contact
CCC(C)(C)Cl with CBr (bromomethane): -13, Cl···H 2.84 Å
[SiH3]C1CCCC1 with CN(C)C (trimethylamine): -16, H···H 2.38 Å